## Computed conformers (isolated molecules, atoms numbered as in the SMILES, hydrogens last, machine-learned potential, ±0.004 eV)

### CC(C)(C)CC(=N)C1CC1

conformer: shape, ΔE (eV)
- 1: C1-C2-C5-C6 -62°; C2-C5-C6-N7 92°; C5-C6-C8-C9 -149°, 0.000
- 2: C1-C2-C5-C6 177°; C2-C5-C6-N7 93°; C5-C6-C8-C9 146°, 0.067

### C=C/C=C(\C=C)C(=O)C(N)=O

- 1: C1-C2-C3-C4 -175°; C3-C4-C5-C6 46°; C3-C4-C7-O8 162°; C4-C7-C9-N10 163°; C7-C9-N10-H19 10°, 0.000
- 2: C1-C2-C3-C4 180°; C3-C4-C5-C6 179°; C3-C4-C7-O8 153°; C4-C7-C9-N10 163°; C7-C9-N10-H19 10°, 0.018
- 3: C1-C2-C3-C4 -178°; C3-C4-C5-C6 51°; C3-C4-C7-O8 -25°; C4-C7-C9-N10 165°; C7-C9-N10-H19 172°, 0.051
- 4: C1-C2-C3-C4 -180°; C3-C4-C5-C6 -154°; C3-C4-C7-O8 41°; C4-C7-C9-N10 -160°; C7-C9-N10-H19 -13°, 0.093

### OCC/C(=N/[C@@H]1NCC[C@@H]2CSCC[C@H]21)c1conn1

- 1: H21-O1-C2-C3 65°; O1-C2-C3-C4 -64°; C2-C3-C4-N5 3°; C4-N5-C6-N7 -96°; C3-C4-C16-C17 27°; N5 on C6 equatorial; C11 on C10 equatorial; C14 on C15 equatorial; C9 on C10 equatorial; C6 on C15 equatorial; hydrogen bond O1-H···N5 2.12 Å, 0.000
- 2: H21-O1-C2-C3 -67°; O1-C2-C3-C4 63°; C2-C3-C4-N5 -7°; C4-N5-C6-N7 -96°; C3-C4-C16-C17 31°; N5 on C6 equatorial; C11 on C10 equatorial; C14 on C15 equatorial; C9 on C10 equatorial; C6 on C15 equatorial; hydrogen bond O1-H···N5 2.11 Å, 0.014
- 3: H21-O1-C2-C3 -63°; O1-C2-C3-C4 64°; C2-C3-C4-N5 -9°; C4-N5-C6-N7 67°; C3-C4-C16-C17 138°; N5 on C6 equatorial; C11 on C10 equatorial; C14 on C15 equatorial; C9 on C10 equatorial; C6 on C15 equatorial; hydrogen bond O1-H···N5 2.09 Å, 0.091
- 4: H21-O1-C2-C3 -59°; O1-C2-C3-C4 -47°; C2-C3-C4-N5 134°; C4-N5-C6-N7 -95°; C3-C4-C16-C17 64°; N5 on C6 equatorial; C11 on C10 equatorial; C14 on C15 equatorial; C9 on C10 equatorial; C6 on C15 equatorial, 0.127
- 5: H21-O1-C2-C3 180°; O1-C2-C3-C4 54°; C2-C3-C4-N5 -123°; C4-N5-C6-N7 -96°; C3-C4-C16-C17 38°; N5 on C6 equatorial; C11 on C10 equatorial; C14 on C15 equatorial; C9 on C10 equatorial; C6 on C15 equatorial, 0.218

### OCC/C(=N/[C@@H]1NCC[C@H]2CSCC[C@@H]21)c1conn1

- 1: H21-O1-C2-C3 67°; O1-C2-C3-C4 179°; C2-C3-C4-N5 -108°; C4-N5-C6-N7 -85°; C3-C4-C16-C17 -149°, 0.000
- 2: H21-O1-C2-C3 66°; O1-C2-C3-C4 -65°; C2-C3-C4-N5 1°; C4-N5-C6-N7 -141°; C3-C4-C16-C17 -20°; hydrogen bond O1-H···N5 2.16 Å, 0.021
- 3: H21-O1-C2-C3 175°; O1-C2-C3-C4 174°; C2-C3-C4-N5 99°; C4-N5-C6-N7 -124°; C3-C4-C16-C17 -29°, 0.157
- 4: H21-O1-C2-C3 40°; O1-C2-C3-C4 -67°; C2-C3-C4-N5 59°; C4-N5-C6-N7 -58°; C3-C4-C16-C17 -22°; hydrogen bond O1-H···N5 1.98 Å, 0.163
- 5: H21-O1-C2-C3 78°; O1-C2-C3-C4 176°; C2-C3-C4-N5 3°; C4-N5-C6-N7 -157°; C3-C4-C16-C17 -7°, 0.226